Heats of reaction (computed, gas phase, 298.15 K, ±4 kJ/mol)

reaction                                                                                                                         ΔH (kJ/mol)
NS(=O)(=O)C1SC(OCc2ncccn2)C1C(=O)F + ClCl (chlorine) → NS(=O)(=O)C1SC(OC(Cl)c2ncccn2)C1C(=O)F + Cl (hydrogen chloride)           -112
NS(=O)(=O)C1SC(OCc2ncccn2)C1C(=O)F + O[N+](=O)[O-] (nitric acid) → NS(=O)(=O)C1SC(OCc2ncc([N+](=O)[O-])cn2)C1C(=O)F + O (water)  -90
NS(=O)(=O)C1SC(OCc2ncccn2)C1C(=O)F + ClCl (chlorine) → NS(=O)(=O)C1SC(Cl)(OCc2ncccn2)C1C(=O)F + Cl (hydrogen chloride)           -119
NS(=O)(=O)C1SC(OCc2ncccn2)C1C(=O)F + C (methane) → CC1C(OCc2ncccn2)SC1S(N)(=O)=O + O=CF                                          41
NS(=O)(=O)C1SC(OCc2ncccn2)C1C(=O)F + OO (hydrogen peroxide) → NS(=O)(=O)C1C(C(=O)F)C(OCc2ncccn2)S1=O + O (water)                 -182
NS(=O)(=O)C1SC(OCc2ncccn2)C1C(=O)F + O[N+](=O)[O-] (nitric acid) → NS(=O)(=O)C1SC(OCc2nccc([N+](=O)[O-])n2)C1C(=O)F + O (water)  -93
NS(=O)(=O)C1SC(OCc2ncccn2)C1C(=O)F + ClCl (chlorine) → NS(=O)(=O)C1SC(OCc2ncc(Cl)cn2)C1C(=O)F + Cl (hydrogen chloride)           -101
NS(=O)(=O)C1SC(OCc2ncccn2)C1C(=O)F + C (methane) → COC1SC(S(N)(=O)=O)C1C(=O)F + Cc1ncccn1                                        29